# Geometry, computed (isolated molecules, Å, at the energy minimum)

## CC(=O)N[C@@H]1C[C@H](N)OC1=O, C6H10N2O3

Rotational constants (GHz): 2.082, 0.678, 0.544

21
C6H10N2O3
C -0.689 -2.782 -2.153
C -0.952 -1.580 -1.284
O -1.995 -0.952 -1.326
N 0.058 -1.222 -0.444
C -0.167 -0.208 0.547
C -0.238 1.232 0.069
C 0.201 1.999 1.306
N 0.782 3.251 1.018
O 1.156 1.083 1.972
C 1.011 -0.164 1.504
O 1.729 -1.080 1.791
H -1.311 -3.603 -1.803
H -0.988 -2.547 -3.171
H 0.353 -3.093 -2.139
H 0.820 -1.856 -0.266
H -1.067 -0.438 1.128
H 0.488 1.390 -0.731
H -1.221 1.527 -0.281
H -0.613 2.138 2.015
H 1.069 3.741 1.852
H 1.573 3.163 0.396

## CP(C)c1cc(COc2ncn[nH]2)cc([N+](=O)[O-])c1, C11H13N4O3P

Rotational constants (GHz): 0.405, 0.250, 0.175

32
C11H13N4O3P
C -3.329 0.640 -2.078
P -1.704 -0.158 -2.357
C -1.958 -1.706 -1.396
C -0.653 0.734 -1.154
C 0.621 0.211 -0.896
C 1.492 0.818 0.002
C 2.822 0.198 0.315
O 2.782 -0.497 1.581
C 2.188 -1.686 1.546
N 1.805 -2.384 0.502
C 1.297 -3.511 1.090
N 1.345 -3.540 2.403
N 1.925 -2.339 2.686
C 1.110 1.997 0.641
C -0.139 2.517 0.362
N -0.546 3.763 1.029
O -1.664 4.195 0.790
O 0.259 4.290 1.783
C -1.031 1.911 -0.513
H -3.600 0.682 -1.022
H -4.079 0.056 -2.611
H -3.337 1.646 -2.496
H -1.007 -2.225 -1.280
H -2.635 -2.356 -1.950
H -2.376 -1.505 -0.409
H 0.939 -0.702 -1.384
H 3.586 0.957 0.458
H 3.128 -0.498 -0.462
H 0.884 -4.327 0.525
H 2.106 -2.055 3.631
H 1.762 2.503 1.337
H -1.995 2.369 -0.670

## CC[C@@H]1CCC[C@@H]2[C@H]1[C@@H](OC(F)(F)F)CCC[C@@H]2N(C)C, C16H28F3NO

Rotational constants (GHz): 0.440, 0.215, 0.182

49
C16H28F3NO
C 0.959 3.477 -0.854
C -0.096 2.652 -1.581
C 0.311 1.196 -1.837
C -0.763 0.463 -2.650
C -2.007 0.130 -1.832
C -1.641 -0.641 -0.567
C -0.642 0.171 0.266
C 0.645 0.428 -0.541
C 1.462 -0.830 -0.842
O 2.721 -0.343 -1.405
C 3.148 -0.950 -2.508
F 4.315 -0.431 -2.851
F 2.309 -0.801 -3.547
F 3.310 -2.275 -2.358
C 1.824 -1.724 0.338
C 0.661 -2.570 0.860
C -0.321 -1.865 1.812
C -0.347 -0.339 1.688
N -1.207 0.339 2.670
C -0.773 0.118 4.037
C -2.629 0.088 2.542
H 1.071 3.170 0.185
H 0.689 4.532 -0.852
H 1.932 3.379 -1.338
H -0.292 3.106 -2.555
H -1.038 2.704 -1.032
H 1.220 1.238 -2.440
H -1.031 1.074 -3.515
H -0.348 -0.465 -3.053
H -2.705 -0.449 -2.440
H -2.527 1.049 -1.550
H -1.214 -1.606 -0.849
H -2.538 -0.863 0.009
H -1.085 1.159 0.422
H 1.301 1.052 0.073
H 0.969 -1.436 -1.604
H 2.603 -2.399 -0.015
H 2.274 -1.121 1.130
H 1.079 -3.433 1.378
H 0.128 -2.978 -0.001
H -0.045 -2.110 2.839
H -1.323 -2.270 1.659
H 0.655 0.021 1.941
H -0.964 -0.900 4.407
H -1.299 0.811 4.692
H 0.296 0.316 4.118
H -3.149 0.664 3.307
H -2.991 0.427 1.574
H -2.910 -0.967 2.673

## CCCOC(=O)C(O)O, C5H10O4

Rotational constants (GHz): 3.012, 0.963, 0.838

19
C5H10O4
C -2.113 -0.328 -1.171
C -0.829 0.273 -1.724
C -0.276 1.375 -0.845
O -0.015 0.889 0.492
C 1.114 0.222 0.660
O 1.971 0.056 -0.177
C 1.216 -0.395 2.053
O 2.548 -0.642 2.338
O 0.429 -1.561 2.078
H -2.501 -1.095 -1.838
H -2.881 0.436 -1.055
H -1.942 -0.782 -0.196
H -1.006 0.707 -2.710
H -0.065 -0.494 -1.850
H -1.007 2.166 -0.698
H 0.643 1.791 -1.250
H 0.790 0.265 2.804
H 3.015 -0.643 1.492
H 0.911 -2.240 1.597

## CCC[C@@H](F)NC(C)=O, C6H12FNO

Rotational constants (GHz): 2.351, 0.846, 0.712

21
C6H12FNO
C -2.509 -1.960 0.119
C -1.303 -1.146 -0.325
C -1.463 0.332 0.004
C -0.296 1.168 -0.466
F -0.621 2.512 -0.261
N 0.902 0.862 0.230
C 2.137 0.941 -0.367
C 3.300 0.661 0.551
O 2.275 1.162 -1.551
H -2.383 -3.015 -0.118
H -3.418 -1.612 -0.372
H -2.661 -1.875 1.195
H -1.154 -1.261 -1.401
H -0.401 -1.531 0.153
H -2.364 0.726 -0.469
H -1.584 0.473 1.082
H -0.095 1.052 -1.528
H 0.856 0.779 1.231
H 3.104 0.963 1.578
H 3.503 -0.410 0.539
H 4.174 1.180 0.174